Conformers, computed (gas phase, atoms numbered as in the SMILES, hydrogens last, machine-learned potential, ±0.1 kcal/mol):

CC(=O)Oc1cc(S)no1

| conformer | shape | relative energy (kcal/mol) |
| --- | --- | --- |
| 1 | C1-C2-O4-C5 180°; C2-O4-C5-C6 0°; C6-C7-S8-H15 179° | 0.00 |
| 2 | C1-C2-O4-C5 180°; C2-O4-C5-C6 0°; C6-C7-S8-H15 -1° | 1.15 |
| 3 | C1-C2-O4-C5 176°; C2-O4-C5-C6 102°; C6-C7-S8-H15 -179° | 1.53 |
| 4 | C1-C2-O4-C5 177°; C2-O4-C5-C6 102°; C6-C7-S8-H15 6° | 2.90 |
| 5 | C1-C2-O4-C5 4°; C2-O4-C5-C6 -115°; C6-C7-S8-H15 180° | 4.30 |

CC(=O)Oc1cnc(C(N)=O)nc1

| conformer | shape | relative energy (kcal/mol) |
| --- | --- | --- |
| 1 | C1-C2-O4-C5 -179°; C2-O4-C5-C6 -50°; N7-C8-C9-N10 0°; C8-C9-N10-H18 1° | 0.00 |
| 2 | C1-C2-O4-C5 1°; C2-O4-C5-C6 88°; N7-C8-C9-N10 -180°; C8-C9-N10-H18 -3° | 5.32 |

O=C(O)CC(=O)c1cccc(CO)c1

| conformer | shape | relative energy (kcal/mol) |
| --- | --- | --- |
| 1 | O1-C2-O3-H15 179°; O1-C2-C4-C5 -177°; C2-C4-C5-O6 -3°; C4-C5-C7-C8 -179°; C10-C11-C12-O13 -179°; hydrogen bond O3-H···O6 1.70 Å | 0.00 |
| 2 | O1-C2-O3-H15 179°; O1-C2-C4-C5 -177°; C2-C4-C5-O6 -4°; C4-C5-C7-C8 -178°; C10-C11-C12-O13 -144°; hydrogen bond O3-H···O6 1.71 Å | 0.01 |
| 3 | O1-C2-O3-H15 -180°; O1-C2-C4-C5 -179°; C2-C4-C5-O6 -1°; C4-C5-C7-C8 -1°; C10-C11-C12-O13 1°; hydrogen bond O3-H···O6 1.70 Å | 0.18 |
| 4 | O1-C2-O3-H15 1°; O1-C2-C4-C5 5°; C2-C4-C5-O6 -109°; C4-C5-C7-C8 -179°; C10-C11-C12-O13 143° | 0.61 |
| 5 | O1-C2-O3-H15 4°; O1-C2-C4-C5 -96°; C2-C4-C5-O6 -1°; C4-C5-C7-C8 -179°; C10-C11-C12-O13 140° | 0.63 |

CC#CC[C@@](N)(C#N)Oc1ccccc1

| conformer | shape | relative energy (kcal/mol) |
| --- | --- | --- |
| 1 | C3-C4-C5-N6 55°; C4-C5-N6-H21 -56°; C4-C5-O9-C10 171°; C5-O9-C10-C11 85° | 0.00 |
| 2 | C3-C4-C5-N6 55°; C4-C5-N6-H21 -179°; C4-C5-O9-C10 170°; C5-O9-C10-C11 85° | 0.01 |
| 3 | C3-C4-C5-N6 57°; C4-C5-N6-H21 -176°; C4-C5-O9-C10 -56°; C5-O9-C10-C11 98° | 0.20 |
| 4 | C3-C4-C5-N6 -61°; C4-C5-N6-H21 49°; C4-C5-O9-C10 174°; C5-O9-C10-C11 91° | 1.03 |
| 5 | C3-C4-C5-N6 -177°; C4-C5-N6-H21 179°; C4-C5-O9-C10 179°; C5-O9-C10-C11 87° | 1.78 |

C=C[C@@H](C)OC(=O)CCOC

| conformer | shape | relative energy (kcal/mol) |
| --- | --- | --- |
| 1 | C1-C2-C3-C4 128°; C2-C3-O5-C6 85°; C3-O5-C6-O7 2°; O5-C6-C8-C9 -142°; C6-C8-C9-O10 68° | 0.00 |
| 2 | C1-C2-C3-C4 117°; C2-C3-O5-C6 157°; C3-O5-C6-O7 -1°; O5-C6-C8-C9 -140°; C6-C8-C9-O10 67° | 0.01 |
| 3 | C1-C2-C3-C4 -123°; C2-C3-O5-C6 155°; C3-O5-C6-O7 -1°; O5-C6-C8-C9 143°; C6-C8-C9-O10 -69° | 0.17 |
| 4 | C1-C2-C3-C4 9°; C2-C3-O5-C6 153°; C3-O5-C6-O7 -1°; O5-C6-C8-C9 179°; C6-C8-C9-O10 180° | 0.71 |
| 5 | C1-C2-C3-C4 4°; C2-C3-O5-C6 80°; C3-O5-C6-O7 1°; O5-C6-C8-C9 -173°; C6-C8-C9-O10 -179° | 0.77 |

CN(CS(C)(=O)=O)C(=O)CC#N

| conformer | shape | relative energy (kcal/mol) |
| --- | --- | --- |
| 1 | C1-N2-C3-S4 86°; N2-C3-S4-C5 71°; C1-N2-C8-O9 -178°; N2-C8-C10-C11 60° | 0.00 |
| 2 | C1-N2-C3-S4 78°; N2-C3-S4-C5 63°; C1-N2-C8-O9 -176°; N2-C8-C10-C11 -66° | 0.40 |
| 3 | C1-N2-C3-S4 80°; N2-C3-S4-C5 76°; C1-N2-C8-O9 -173°; N2-C8-C10-C11 -178° | 1.65 |
| 4 | C1-N2-C3-S4 -81°; N2-C3-S4-C5 -179°; C1-N2-C8-O9 -3°; N2-C8-C10-C11 60° | 1.85 |